Bond lengths and angles (computed, gas phase, atoms numbered as in the SMILES, hydrogens last)

C[S@](=O)COC(=O)/C=C\C(C)(C)C:

bond,length (Å)
C1-S2,1.795
S2=O3,1.482
S2-C4,1.824
C4-O5,1.414
O5-C6,1.368
C6=O7,1.203
C6-C8,1.472
C8=C9,1.343
C9-C10,1.514
C10-C11,1.531
C10-C12,1.532
C10-C13,1.532

angle,value (degrees)
C1-S2-O3,107.0
C1-S2-C4,95.4
O3-S2-C4,104.5
S2-C4-O5,111.1
C4-O5-C6,115.4
O5-C6-O7,122.3
O5-C6-C8,108.8
O7-C6-C8,128.9
C6-C8-C9,128.0
C8-C9-C10,132.3
C9-C10-C11,107.5
C9-C10-C12,111.2
C9-C10-C13,110.6
C11-C10-C12,108.5

C[S@](=O)COC(=O)/C=C\C(F)(F)F:

bond,length (Å)
C1-S2,1.795
S2=O3,1.480
S2-C4,1.825
C4-O5,1.411
O5-C6,1.351
C6=O7,1.200
C6-C8,1.484
C8=C9,1.333
C9-C10,1.503
C10-F11,1.340
C10-F12,1.338
C10-F13,1.333

angle,value (degrees)
C1-S2-O3,106.5
C1-S2-C4,96.1
O3-S2-C4,105.6
S2-C4-O5,108.4
C4-O5-C6,116.0
O5-C6-O7,124.9
O5-C6-C8,112.5
O7-C6-C8,122.6
C6-C8-C9,129.0
C8-C9-C10,128.0
C9-C10-F11,109.0
C9-C10-F12,112.7
C9-C10-F13,113.3
F11-C10-F12,106.8